Calculated reaction energies (isolated molecules, 298.15 K, from a machine-learned potential, ±2 kJ/mol)

reaction	ΔH (kJ/mol)
O=C=NCC1CO1 + O -> O=C=NCC(O)CO	-97.3
O=C=NCC1CO1 + ClCl -> O=C=NCC1OC1Cl + Cl	-124.9
O=C=NCC1CO1 + ClCl -> O=C=NC(Cl)C1CO1 + Cl	-119.1
O=C=NCC1CO1 + C -> CC1CO1 + CN=C=O	15.9
O=C=NCCC(=O)O + C -> CCC(=O)O + CN=C=O	17.6
O=C=NCCC(=O)O + CO -> COC(=O)CCN=C=O + O	-21.6
O=C=NCCC(=O)O + C -> CC(=O)O + CCN=C=O	10.4
O=C=NCCC(=O)O + ClCl -> O=C=NCC(Cl)C(=O)O + Cl	-103.5
O=C=NCCC(=O)O + CN -> CNC(=O)CCN=C=O + O	-28.9
O=C=NCCC(=O)O + ClCl -> O=C=NC(Cl)CC(=O)O + Cl	-116.0
O=C=NCCC(=O)O -> CCN=C=O + O=C=O	-27.6